Conformers (calculated, gas phase, atoms numbered as in the SMILES, hydrogens last, ±0.004 eV)

**O=C(O)C/C=C/[C@@H]1C[C@@H]1Br**

conformer: shape | energy above the lowest (eV)
- 1: O1-C2-O3-H11 0°; O1-C2-C4-C5 11°; C2-C4-C5-C6 130°; C5-C6-C7-C8 -144° | 0.000
- 2: O1-C2-O3-H11 0°; O1-C2-C4-C5 13°; C2-C4-C5-C6 131°; C5-C6-C7-C8 -27° | 0.036
- 3: O1-C2-O3-H11 0°; O1-C2-C4-C5 -18°; C2-C4-C5-C6 -130°; C5-C6-C7-C8 -32° | 0.038

**O=C(O)C/C=C/[C@@H]1C[C@H]1Br**

- 1: O1-C2-O3-H11 0°; O1-C2-C4-C5 -5°; C2-C4-C5-C6 -125°; C5-C6-C7-C8 -18° | 0.000
- 2: O1-C2-O3-H11 0°; O1-C2-C4-C5 12°; C2-C4-C5-C6 130°; C5-C6-C7-C8 -15° | 0.013
- 3: O1-C2-O3-H11 1°; O1-C2-C4-C5 10°; C2-C4-C5-C6 125°; C5-C6-C7-C8 96° | 0.022
- 4: O1-C2-O3-H11 0°; O1-C2-C4-C5 -9°; C2-C4-C5-C6 -131°; C5-C6-C7-C8 91° | 0.043

**O=C(O)C/C=C/[C@@H]1C[C@H]1Cc1ccccc1**

- 1: O1-C2-O3-H17 0°; O1-C2-C4-C5 -10°; C2-C4-C5-C6 -125°; C5-C6-C7-C8 -145°; C8-C9-C10-C11 -83° | 0.000
- 2: O1-C2-O3-H17 0°; O1-C2-C4-C5 11°; C2-C4-C5-C6 125°; C5-C6-C7-C8 99°; C8-C9-C10-C11 153° | 0.025
- 3: O1-C2-O3-H17 0°; O1-C2-C4-C5 8°; C2-C4-C5-C6 126°; C5-C6-C7-C8 99°; C8-C9-C10-C11 161° | 0.031
- 4: O1-C2-O3-H17 1°; O1-C2-C4-C5 15°; C2-C4-C5-C6 131°; C5-C6-C7-C8 18°; C8-C9-C10-C11 160° | 0.060
- 5: O1-C2-O3-H17 0°; O1-C2-C4-C5 12°; C2-C4-C5-C6 126°; C5-C6-C7-C8 44°; C8-C9-C10-C11 -86° | 0.062

**O=C(O)C/C=C\[C@@H]1C[C@@H]1Cc1ccccc1**

- 1: O1-C2-O3-H17 1°; O1-C2-C4-C5 4°; C2-C4-C5-C6 -121°; C5-C6-C7-C8 -165°; C8-C9-C10-C11 -165° | 0.000
- 2: O1-C2-O3-H17 1°; O1-C2-C4-C5 -104°; C2-C4-C5-C6 96°; C5-C6-C7-C8 164°; C8-C9-C10-C11 -152° | 0.026
- 3: O1-C2-O3-H17 1°; O1-C2-C4-C5 -95°; C2-C4-C5-C6 105°; C5-C6-C7-C8 -35°; C8-C9-C10-C11 80° | 0.053
- 4: O1-C2-O3-H17 -1°; O1-C2-C4-C5 -18°; C2-C4-C5-C6 105°; C5-C6-C7-C8 -44°; C8-C9-C10-C11 -155° | 0.076
- 5: O1-C2-O3-H17 1°; O1-C2-C4-C5 -102°; C2-C4-C5-C6 110°; C5-C6-C7-C8 -44°; C8-C9-C10-C11 -156° | 0.077

**O=C(O)C/C=C\[C@@H]1C[C@H]1Cc1ccccc1**

- 1: O1-C2-O3-H17 1°; O1-C2-C4-C5 40°; C2-C4-C5-C6 -107°; C5-C6-C7-C8 128°; C8-C9-C10-C11 152° | 0.000
- 2: O1-C2-O3-H17 2°; O1-C2-C4-C5 -100°; C2-C4-C5-C6 86°; C5-C6-C7-C8 176°; C8-C9-C10-C11 140° | 0.005
- 3: O1-C2-O3-H17 2°; O1-C2-C4-C5 -97°; C2-C4-C5-C6 86°; C5-C6-C7-C8 173°; C8-C9-C10-C11 142° | 0.005
- 4: O1-C2-O3-H17 -1°; O1-C2-C4-C5 -44°; C2-C4-C5-C6 84°; C5-C6-C7-C8 155°; C8-C9-C10-C11 147° | 0.020
- 5: O1-C2-O3-H17 -2°; O1-C2-C4-C5 98°; C2-C4-C5-C6 99°; C5-C6-C7-C8 170°; C8-C9-C10-C11 140° | 0.023

**O=C(O)C/C=C/[C@@H]1C[C@H]1Cl**

- 1: O1-C2-O3-H11 -1°; O1-C2-C4-C5 -12°; C2-C4-C5-C6 -128°; C5-C6-C7-C8 -18° | 0.000
- 2: O1-C2-O3-H11 0°; O1-C2-C4-C5 13°; C2-C4-C5-C6 131°; C5-C6-C7-C8 -15° | 0.013
- 3: O1-C2-O3-H11 1°; O1-C2-C4-C5 11°; C2-C4-C5-C6 125°; C5-C6-C7-C8 96° | 0.025
- 4: O1-C2-O3-H11 0°; O1-C2-C4-C5 -14°; C2-C4-C5-C6 -130°; C5-C6-C7-C8 94° | 0.045